Tautomeric equilibria (calculated, isolated molecules, 298.15 K, ±0.018 to 0.04 eV):

tautomer A: tautomer B; ΔH (A to B) (eV); ΔG (A to B) (eV)
C#COc1nnc(Cl)[nH]1: C#COc1nc(Cl)n[nH]1; -0.324; -0.313
C#COc1nnc(Cl)[nH]1: C#COc1n[nH]c(Cl)n1; -0.356; -0.347
C#CSc1c(C(C)C)nc(N(C)NC(F)(F)F)c(OC)c1Cl: C#CSC1=C(Cl)C(OC)=C(N(C)NC(F)(F)F)NC1=C(C)C; 1.389; 1.364